Proton affinities, calculated (gas phase, 298.15 K, machine-learned potential, ±0.4 kcal/mol):

CCC(=O)OCCCl:

ion formed,atom,proton affinity (kcal/mol)
CCC(=[OH+])OCCCl,O,197.4
CCC(=O)[OH+]CCCl,O,182.6

CCC(=O)OCCN:

ion formed,atom,proton affinity (kcal/mol)
CCC(=O)OCC[NH3+],N,225.5

CCC(=O)OCCO:

ion formed,atom,proton affinity (kcal/mol)
CCC(=[OH+])OCCO,O,208.0
CCC(=O)[OH+]CCO,O,185.9

CCC(=O)OCCl:

ion formed,atom,proton affinity (kcal/mol)
CCC(=[OH+])OCCl,O,191.8

CCC(=O)OCF:

ion formed,atom,proton affinity (kcal/mol)
CCC(=[OH+])OCF,O,189.8

CCC(=O)OCN:

ion formed,atom,proton affinity (kcal/mol)
CCC(=O)OC[NH3+],N,213.3
CCC(=[OH+])OCN,O,206.0